## Computed enthalpies of homolysis of CC(C)c1cc(C(N)=O)cc(CO)n1 (isolated molecules, 298.15 K, from a machine-learned potential, ±0.6 kcal/mol)

{"bond": "C-C", "radicals_formed": "[CH3] (methyl radical) + C[CH]c1cc(C(N)=O)cc(CO)n1", "enthalpy_of_homolysis_kcal_per_mol": 77.0}
{"bond": "C-H", "radicals_formed": "CC(C)c1cc(C(N)=O)cc([CH]O)n1 + [H] (hydrogen atom)", "enthalpy_of_homolysis_kcal_per_mol": 79.4}
{"bond": "C-O", "radicals_formed": "[CH2]c1cc(C(N)=O)cc(C(C)C)n1 + [OH] (hydroxyl radical)", "enthalpy_of_homolysis_kcal_per_mol": 84.6}
{"bond": "C-H", "radicals_formed": "C[C](C)c1cc(C(N)=O)cc(CO)n1 + [H] (hydrogen atom)", "enthalpy_of_homolysis_kcal_per_mol": 86.2}
{"bond": "C-C", "radicals_formed": "CC(C)c1cc(C(N)=O)c[c]n1 + [CH2]O", "enthalpy_of_homolysis_kcal_per_mol": 97.5}
{"bond": "C-C", "radicals_formed": "CC(C)c1c[c]cc(CO)n1 + N[C]=O", "enthalpy_of_homolysis_kcal_per_mol": 99.0}
{"bond": "C-N", "radicals_formed": "CC(C)c1cc([C]=O)cc(CO)n1 + [NH2] (amino radical)", "enthalpy_of_homolysis_kcal_per_mol": 99.3}
{"bond": "C-C", "radicals_formed": "C[CH]C (isopropyl radical) + NC(=O)c1c[c]nc(CO)c1", "enthalpy_of_homolysis_kcal_per_mol": 99.7}
{"bond": "C-H", "radicals_formed": "[CH2]C(C)c1cc(C(N)=O)cc(CO)n1 + [H] (hydrogen atom)", "enthalpy_of_homolysis_kcal_per_mol": 102.4}
{"bond": "O-H", "radicals_formed": "CC(C)c1cc(C(N)=O)cc(C[O])n1 + [H] (hydrogen atom)", "enthalpy_of_homolysis_kcal_per_mol": 106.0}
{"bond": "N-H", "radicals_formed": "CC(C)c1cc(C([NH])=O)cc(CO)n1 + [H] (hydrogen atom)", "enthalpy_of_homolysis_kcal_per_mol": 111.1}
{"bond": "C-H", "radicals_formed": "CC(C)c1cc(C(N)=O)[c]c(CO)n1 + [H] (hydrogen atom)", "enthalpy_of_homolysis_kcal_per_mol": 111.8}
{"bond": "C-H", "radicals_formed": "CC(C)c1[c]c(C(N)=O)cc(CO)n1 + [H] (hydrogen atom)", "enthalpy_of_homolysis_kcal_per_mol": 111.9}